Relaxed molecules, calculated positions (Å). Atoms in the order of the SMILES, hydrogens last

atom x y z
C1 3.622 0.050 -0.065
C2 2.294 0.200 -0.152
C3 1.363 -0.743 0.447
C4 0.021 -0.658 0.407
P5 -0.919 0.661 -0.415
C6 -2.080 -0.397 -1.371
C7 -2.040 1.099 0.975
H8 4.055 -0.790 0.462
H9 4.301 0.760 -0.515
H10 1.875 1.045 -0.682
H11 1.816 -1.580 0.969
H12 -0.553 -1.438 0.902
H13 -1.545 -0.880 -2.188
H14 -2.539 -1.163 -0.744
H15 -2.864 0.226 -1.800
H16 -1.484 1.642 1.737
H17 -2.832 1.750 0.604
H18 -2.492 0.215 1.426

Bonds of each atom but hydrogen, with their lengths:
C1: C2 1.339, H8 1.082, H9 1.081
C2: C1 1.339, C3 1.454, H10 1.082
C3: C2 1.454, C4 1.345, H11 1.085
C4: C3 1.345, P5 1.816, H12 1.088
P5: C4 1.816, C6 1.839, C7 1.839
C6: P5 1.839, H13 1.089, H14 1.091, H15 1.089
C7: P5 1.839, H16 1.088, H17 1.090, H18 1.090

Double bonds: C1=C2, C3=C4

SMILES: C=C/C=C\P(C)C


atom x y z
C1 -2.874 0.153 -1.668
S2 -2.803 -0.736 -0.108
O3 -3.270 -2.114 -0.353
C4 -1.033 -0.860 -0.065
C5 -0.245 -1.965 -0.086
C6 1.095 -1.481 0.031
C7 0.997 -0.129 0.115
S8 2.233 1.100 0.228
C9 2.043 1.718 1.868
O10 1.905 2.152 -0.680
O11 3.477 0.400 0.140
O12 -0.303 0.278 0.066
H13 -2.442 -0.478 -2.440
H14 -2.326 1.089 -1.566
H15 -3.924 0.348 -1.869
H16 -0.594 -2.977 -0.177
H17 2.013 -2.041 0.040
H18 2.254 0.920 2.573
H19 1.031 2.100 1.981
H20 2.766 2.526 1.968

Bonds of each atom but hydrogen, with their lengths:
C1: S2 1.797, H13 1.087, H14 1.089, H15 1.087
S2: C1 1.797, O3 1.475, C4 1.775
O3: S2 1.475
C4: S2 1.775, C5 1.357, O12 1.358
C5: C4 1.357, C6 1.430, H16 1.074
C6: C5 1.430, C7 1.358, H17 1.075
C7: C6 1.358, S8 1.747, O12 1.363
S8: C7 1.747, C9 1.763, O10 1.428, O11 1.430
C9: S8 1.763, H18 1.086, H19 1.088, H20 1.089
O10: S8 1.428
O11: S8 1.430
O12: C4 1.358, C7 1.363

Double bonds: S2=O3, S8=O10, S8=O11
Aromatic bonds: C4:C5, C4:O12, C5:C6, C6:C7, C7:O12

SMILES: C[S@@](=O)c1ccc(S(C)(=O)=O)o1


atom x y z
N1 2.491 -1.639 2.657
C2 1.081 -1.506 2.328
C3 0.775 -0.862 1.003
C4 -0.485 -0.473 0.493
C5 -0.229 0.039 -0.759
C6 -1.104 0.614 -1.797
C7 -1.259 2.115 -1.887
C8 -2.390 1.268 -1.387
N9 1.111 -0.065 -0.927
N10 1.744 -0.609 0.131
H11 2.949 -2.167 1.925
H12 2.925 -0.725 2.625
H13 0.631 -2.500 2.349
H14 0.591 -0.936 3.118
H15 -1.446 -0.566 0.967
H16 -1.120 0.079 -2.737
H17 -1.342 2.551 -2.870
H18 -0.718 2.704 -1.161
H19 -2.609 1.303 -0.331
H20 -3.246 1.129 -2.029
H21 1.649 0.244 -1.714

Bonds of each atom but hydrogen, with their lengths:
N1: C2 1.454, H11 1.012, H12 1.012
C2: N1 1.454, C3 1.505, H13 1.091, H14 1.090
C3: C2 1.505, C4 1.414, N10 1.328
C4: C3 1.414, C5 1.377, H15 1.076
C5: C4 1.377, C6 1.474, N9 1.354
C6: C5 1.474, C7 1.512, C8 1.500, H16 1.082
C7: C6 1.512, C8 1.499, H17 1.079, H18 1.080
C8: C6 1.500, C7 1.499, H19 1.079, H20 1.079
N9: C5 1.354, N10 1.348, H21 1.002
N10: C3 1.328, N9 1.348

Aromatic bonds: C3:C4, C3:N10, C4:C5, C5:N9, N9:N10

SMILES: NCc1cc(C2CC2)[nH]n1


atom x y z
N1 -3.170 -0.597 -0.148
C2 -2.010 0.176 -0.055
C3 -0.794 -0.186 -0.474
C4 0.435 0.634 -0.226
C5 1.436 -0.103 0.620
C6 2.875 0.034 0.405
O7 2.176 -1.130 -0.050
H8 -4.008 -0.063 -0.303
H9 -3.101 -1.361 -0.801
H10 -2.149 1.115 0.466
H11 -0.661 -1.131 -0.990
H12 0.164 1.566 0.275
H13 0.922 0.894 -1.168
H14 1.095 -0.395 1.607
H15 3.227 0.689 -0.382
H16 3.561 -0.141 1.223

Bonds of each atom but hydrogen, with their lengths:
N1: C2 1.397, H8 1.006, H9 1.007
C2: N1 1.397, C3 1.336, H10 1.083
C3: C2 1.336, C4 1.498, H11 1.085
C4: C3 1.498, C5 1.504, H12 1.092, H13 1.092
C5: C4 1.504, C6 1.461, O7 1.432, H14 1.084
C6: C5 1.461, O7 1.432, H15 1.083, H16 1.082
O7: C5 1.432, C6 1.432

Double bond: C2=C3

SMILES: N/C=C/C[C@@H]1CO1